Calculated enthalpies of homolysis of OCCC1C=CCCC1 (isolated molecules, 298.15 K, from a machine-learned potential, ±2 kJ/mol)

bond	radicals formed	enthalpy of homolysis (kJ/mol)
C-C	[CH2]CO + [CH]1C=CCCC1	306
C-H	OCC[C]1C=CCCC1 + [H] (hydrogen atom)	338
C-H	OCCC1C=C[CH]CC1 + [H] (hydrogen atom)	352
C-C	[CH2]O + [CH2]C1C=CCCC1	363
C-H	O[CH]CC1C=CCCC1 + [H] (hydrogen atom)	393
C-O	[OH] (hydroxyl radical) + [CH2]CC1C=CCCC1	394
C-H	OCCC1[CH]CCC=C1 + [H] (hydrogen atom)	412
C-H	OCCC1C=CC[CH]C1 + [H] (hydrogen atom)	413
C-H	OC[CH]C1C=CCCC1 + [H] (hydrogen atom)	419
O-H	[O]CCC1C=CCCC1 + [H] (hydrogen atom)	438
C-H	OCCC1C=[C]CCC1 + [H] (hydrogen atom)	456
C-H	OCCC1[C]=CCCC1 + [H] (hydrogen atom)	457